Conformers (calculated, gas phase, atoms numbered as in the SMILES, hydrogens last, machine-learned potential, ±0.004 eV)

CCC[C@@]12CN(CCO)[C@H]1CCN[C@H]2NC(=O)c1cccc(Br)c1:

conformer: shape | energy above the lowest (eV)
1: C1-C2-C3-C4 59°; C2-C3-C4-C5 36°; C5-N6-C7-C8 180°; N6-C7-C8-O9 -55°; C7-C8-O9-H38 38°; C3 on C4 axial; C5 on C4 equatorial; N6 on C10 equatorial; N15 on C14 equatorial; hydrogen bond O9-H···N6 2.23 Å | 0.000
2: C1-C2-C3-C4 77°; C2-C3-C4-C5 -52°; C5-N6-C7-C8 178°; N6-C7-C8-O9 -56°; C7-C8-O9-H38 37°; C3 on C4 axial; C5 on C4 equatorial; N6 on C10 equatorial; N15 on C14 equatorial; hydrogen bond O9-H···N6 2.22 Å | 0.062
3: C1-C2-C3-C4 178°; C2-C3-C4-C5 -46°; C5-N6-C7-C8 163°; N6-C7-C8-O9 55°; C7-C8-O9-H38 -67°; C3 on C4 axial; C5 on C4 equatorial; N6 on C10 equatorial; N15 on C14 equatorial | 0.071
4: C1-C2-C3-C4 78°; C2-C3-C4-C5 -53°; C5-N6-C7-C8 176°; N6-C7-C8-O9 -57°; C7-C8-O9-H38 39°; C3 on C4 axial; C5 on C4 equatorial; N6 on C10 equatorial; N15 on C14 equatorial; hydrogen bond O9-H···N6 2.25 Å | 0.072
5: C1-C2-C3-C4 -179°; C2-C3-C4-C5 -172°; C5-N6-C7-C8 80°; N6-C7-C8-O9 58°; C7-C8-O9-H38 -40°; C3 on C4 axial; C5 on C4 equatorial; N6 on C10 equatorial; N15 on C14 equatorial; hydrogen bond O9-H···N6 2.26 Å | 0.092

C=CC/C=C/OCC:

1: C1-C2-C3-C4 -117°; C2-C3-C4-C5 -117°; C4-C5-O6-C7 -1°; C5-O6-C7-C8 -180° | 0.000
2: C1-C2-C3-C4 -8°; C2-C3-C4-C5 116°; C4-C5-O6-C7 0°; C5-O6-C7-C8 -179° | 0.007
3: C1-C2-C3-C4 121°; C2-C3-C4-C5 -118°; C4-C5-O6-C7 -1°; C5-O6-C7-C8 -179° | 0.030
4: C1-C2-C3-C4 117°; C2-C3-C4-C5 119°; C4-C5-O6-C7 1°; C5-O6-C7-C8 80° | 0.060
5: C1-C2-C3-C4 117°; C2-C3-C4-C5 116°; C4-C5-O6-C7 -1°; C5-O6-C7-C8 -80° | 0.062

C=CC/C=C\OCC:

1: C1-C2-C3-C4 118°; C2-C3-C4-C5 119°; C4-C5-O6-C7 171°; C5-O6-C7-C8 178° | 0.000
2: C1-C2-C3-C4 -8°; C2-C3-C4-C5 113°; C4-C5-O6-C7 -163°; C5-O6-C7-C8 -176° | 0.006
3: C1-C2-C3-C4 -10°; C2-C3-C4-C5 114°; C4-C5-O6-C7 -157°; C5-O6-C7-C8 75° | 0.012
4: C1-C2-C3-C4 -10°; C2-C3-C4-C5 113°; C4-C5-O6-C7 162°; C5-O6-C7-C8 -77° | 0.017
5: C1-C2-C3-C4 -119°; C2-C3-C4-C5 103°; C4-C5-O6-C7 -165°; C5-O6-C7-C8 -176° | 0.027

C=C(C)C[C@@H](CO)[N+](=O)[O-]:

1: C1-C2-C4-C5 114°; C2-C4-C5-C6 -177°; C4-C5-C6-O7 47°; C5-C6-O7-H21 57°; C4-C5-N8-O9 106°; hydrogen bond O7-H···O10 2.11 Å | 0.000
2: C1-C2-C4-C5 -101°; C2-C4-C5-C6 69°; C4-C5-C6-O7 48°; C5-C6-O7-H21 65°; C4-C5-N8-O9 80°; hydrogen bond O7-H···O10 2.14 Å | 0.002
3: C1-C2-C4-C5 116°; C2-C4-C5-C6 -178°; C4-C5-C6-O7 175°; C5-C6-O7-H21 -79°; C4-C5-N8-O9 95° | 0.014
4: C1-C2-C4-C5 114°; C2-C4-C5-C6 -51°; C4-C5-C6-O7 -168°; C5-C6-O7-H21 -72°; C4-C5-N8-O9 52°; hydrogen bond O7-H···O10 2.19 Å | 0.023
5: C1-C2-C4-C5 -5°; C2-C4-C5-C6 173°; C4-C5-C6-O7 47°; C5-C6-O7-H21 55°; C4-C5-N8-O9 128°; hydrogen bond O7-H···O10 2.18 Å | 0.037